**Bonds broken and formed, computed (isolated molecules, 298.15 K, bond dissociation enthalpies in kcal/mol, machine-learned potential, ±0.6 kcal/mol)**

CN(c1cnsn1)C(N)C(F)F + ammonia (N) → NC(F)F + CN(CN)c1cnsn1
Broken: C-C in CN(c1cnsn1)C(N)C(F)F 86.6, N-H in ammonia (N) 107.2
Formed: C-N in NC(F)F 100.1, C-H in CN(CN)c1cnsn1 93.3
ΔH = 193.8 - 193.4 = 0.4 kcal/mol